**Computed bond lengths and angles of CO[C@@H]1CC[C@@]2(Cl)[C@@H]1CNC[C@]2(CNc1ncn[nH]1)OC (isolated molecules, atoms numbered as in the SMILES, hydrogens last)**

bond	length (Å)
C1-O2	1.410
O2-C3	1.414
C3-C4	1.536
C4-C5	1.540
C5-C6	1.533
C6-Cl7	1.827
C6-C8	1.533
C8-C9	1.533
C9-N10	1.457
N10-C11	1.447
C11-C12	1.542
C12-C13	1.532
C13-N14	1.456
N14-C15	1.372
C15:N16	1.320
N16:C17	1.366
C17:N18	1.313
N18:N19	1.367
C12-O20	1.428
O20-C21	1.416
C8-C3	1.541
N19:C15	1.345
C12-C6	1.540

angle	value (degrees)
C1-O2-C3	112.3
O2-C3-C4	109.3
O2-C3-C8	113.9
C4-C3-C8	105.1
C3-C4-C5	106.8
C4-C5-C6	105.1
C5-C6-Cl7	106.5
C5-C6-C8	103.9
C5-C6-C12	115.5
Cl7-C6-C8	106.2
Cl7-C6-C12	110.4
C8-C6-C12	113.6
C6-C8-C9	110.5
C6-C8-C3	102.6